**Computed bond strengths of CC(=O)OC1COC([N+](=O)[O-])C1 (gas phase, 298.15 K, ±0.5 kcal/mol)**

bond: radicals formed; bond dissociation enthalpy (kcal/mol)
- C-N: CC(=O)OC1C[CH]OC1 + O=[N+][O-]; 59.7
- C-O: CC([O])=O + O=[N+]([O-])C1C[CH]CO1; 88.3
- C-H: CC(=O)OC1CO[C]([N+](=O)[O-])C1 + hydrogen atom, [H]; 92.4
- C-C: methyl radical, [CH3] + O=[C]OC1COC([N+](=O)[O-])C1; 96.1
- C-H: CC(=O)OC1[CH]OC([N+](=O)[O-])C1 + hydrogen atom, [H]; 96.3
- C-H: [CH2]C(=O)OC1COC([N+](=O)[O-])C1 + hydrogen atom, [H]; 99.3
- C-H: CC(=O)O[C]1COC([N+](=O)[O-])C1 + hydrogen atom, [H]; 100.0
- C-H: CC(=O)OC1[CH]C([N+](=O)[O-])OC1 + hydrogen atom, [H]; 100.8
- C-O: acetyl radical, C[C]=O + [O]C1COC([N+](=O)[O-])C1; 101.9